Proton affinities, calculated (gas phase, 298.15 K, machine-learned potential, ±0.5 kcal/mol):

**CC(=O)CCS(=O)(=O)O**

ion formed,atom,proton affinity (kcal/mol)
CC(=[OH+])CCS(=O)(=O)O,O,198.2

**CC(C)(CN)[N+](=O)[O-]**

ion formed,atom,proton affinity (kcal/mol)
CC(C)(C[NH3+])[N+](=O)[O-],N,215.6

**COC(=O)C(C)OC(C)=O**

ion formed,atom,proton affinity (kcal/mol)
COC(=O)C(C)OC(C)=[OH+],O,206.0
COC(=[OH+])C(C)OC(C)=O,O,206.0
COC(=O)C(C)[OH+]C(C)=O,O,184.6